Conformers (computed, gas phase, atoms numbered as in the SMILES, hydrogens last, ±0.004 eV)

Cl[C@@H]1CCC[C@@H](/C=N/c2ccccc2)CC1:

| conformer | shape | ΔE (eV) |
| --- | --- | --- |
| 1 | C5-C6-C7-N8 121°; C7-N8-C9-C10 -135° | 0.000 |
| 2 | C5-C6-C7-N8 1°; C7-N8-C9-C10 134° | 0.009 |
| 3 | C5-C6-C7-N8 121°; C7-N8-C9-C10 135° | 0.012 |
| 4 | C5-C6-C7-N8 1°; C7-N8-C9-C10 -50° | 0.023 |

Cl[C@@H]1CCC[C@@H](/C=N\c2ccccc2)CC1:

| conformer | shape | ΔE (eV) |
| --- | --- | --- |
| 1 | C5-C6-C7-N8 -119°; C7-N8-C9-C10 102° | 0.000 |
| 2 | C5-C6-C7-N8 -117°; C7-N8-C9-C10 -91° | 0.000 |
| 3 | C5-C6-C7-N8 -134°; C7-N8-C9-C10 -90° | 0.010 |
| 4 | C5-C6-C7-N8 -119°; C7-N8-C9-C10 -93° | 0.032 |
| 5 | C5-C6-C7-N8 -136°; C7-N8-C9-C10 -90° | 0.080 |